## Enthalpies of isomers (computed, isolated molecules, 298.15 K)

### C4H8N2O3S (±0.8 kJ/mol)

| isomer | ΔH relative to the lowest isomer listed (kJ/mol) |
| --- | --- |
| CS(=O)(=O)[C@H]1C(=O)N[C@H]1N | 0 |
| CS(=O)(=O)[C@H]1C(=O)N[C@@H]1N | 2 |

### C10H11NO3 (±3 kJ/mol)

| isomer | ΔH relative to the lowest isomer listed (kJ/mol) |
| --- | --- |
| N#Cc1ccc(C(O)(O)CCO)cc1 | 0 |
| COC(O)(O)Cc1ccc(C#N)cc1 | 8 |
| COCC(O)(O)c1ccc(C#N)cc1 | 51 |
| CO[C@](O)(CC#N)Oc1ccccc1 | 54 |
| N#C[C@](O)(CO)COc1ccccc1 | 88 |
| CO[C@](O)(C#N)COc1ccccc1 | 118 |
| O=C(Cc1ccncc1)[C@H](O)[C@H]1CO1 | 147 |
| O=C(C[C@H]1CO1)[C@H](O)c1ccncc1 | 150 |

### C8H9ClFN3S2 (±1 kJ/mol)

| isomer | ΔH relative to the lowest isomer listed (kJ/mol) |
| --- | --- |
| C=C[C@]1(N)C[C@H](Cl)[C@H]1Sc1nsnc1F | 0 |
| C=C[C@]1(N)C[C@@H](Cl)[C@@H]1Sc1nsnc1F | 3 |
| C=C[C@]1(N)C[C@@H](Cl)[C@H]1Sc1nsnc1F | 6 |
| C=C[C@]1(N)C[C@H](Cl)[C@@H]1Sc1nsnc1F | 7 |

### C15H27N4O3P (±1.4 kJ/mol)

| isomer | ΔH relative to the lowest isomer listed (kJ/mol) |
| --- | --- |
| CP(C)[C@]1(CO)CCCC[C@H]1C(=O)N[C@H](N)n1nccc1CO | 0 |
| CP(C)[C@]1(CO)CCCC[C@H]1C(=O)N[C@@H](N)n1nccc1CO | 7 |
| CP(C)[C@]1(CO)CCCC[C@@H]1C(=O)N[C@@H](N)n1nccc1CO | 12 |
| CP(C)[C@]1(CO)CCCC[C@@H]1C(=O)N[C@H](N)n1nccc1CO | 16 |